# Geometry and vibrations of FC(F)(F)O[C@H]1CC[C@@H]2C[C@H]2C1, C8H11F3O (computed, gas phase, Å, at the energy minimum)

Vibrational wavenumbers, cm⁻¹: 40, 68, 88, 162, 197, 294, 326, 330, 401, 407, 444, 469, 526, 583, 634, 645, 710, 770, 797, 842, 857, 866, 877, 904, 950, 974, 1014, 1036, 1066, 1087, 1120, 1140, 1173, 1177, 1188, 1223, 1235, 1257, 1269, 1289, 1307, 1323, 1328, 1353, 1365, 1419, 1425, 1462, 1478, 1484, 1501, 1514, 3047, 3052, 3056, 3090, 3095, 3105, 3111, 3122, 3136, 3142, 3227
Zero-point energy: 5.057 eV
Entropy at 298.15 K (vibrations below 60 cm^-1 counted as 60): 423.4 J/(mol K)
Rotational constants (GHz): 1.887, 0.571, 0.538

23
FC(F)(F)O[C@H]1CC[C@@H]2C[C@H]2C1
H 0.676 -0.341 2.711
F -0.114 -0.329 -3.317
H -0.260 -1.866 1.247
H -2.245 -0.366 -0.716
F 1.275 -1.892 -2.841
H 2.021 0.045 1.642
H 0.659 1.484 0.259
C 0.501 -1.269 0.741
H -1.180 0.919 -1.278
H -1.259 2.064 2.600
H 1.333 -1.939 0.528
C -1.230 0.708 0.883
O 0.974 -0.244 -1.374
C -0.927 2.014 1.573
C -1.309 0.156 -0.512
C 0.194 1.100 1.159
F 2.000 0.098 -3.240
C -0.112 -0.848 -0.609
C 1.028 -0.586 -2.660
H -1.580 -0.010 1.617
H -0.418 -1.751 -1.136
C 0.942 -0.097 1.682
H -0.968 2.952 1.040